Vibrations (calculated, gas phase, harmonic)

**C[C@@H]1C[C@@H](COc2cccs2)[C@@H](C(=O)OP(C)C)[C@H]([P@@](C)CO)C1, C17H28O4P2S**

Harmonic vibrations (cm^-1): 9, 19, 29, 33, 36, 42, 58, 74, 86, 105, 110, 121, 140, 152, 169, 172, 174, 190, 196, 203, 215, 227, 238, 246, 259, 271, 278, 283, 296, 325, 338, 348, 370, 385, 418, 440, 461, 473, 508, 525, 566, 594, 612, 682, 692, 703, 720, 721, 724, 735, 745, 768, 776, 798, 801, 832, 836, 851, 859, 871, 882, 885, 901, 902, 908, 914, 924, 961, 973, 996, 1003, 1023, 1051, 1054, 1066, 1071, 1094, 1104, 1116, 1131, 1138, 1160, 1181, 1190, 1221, 1240, 1241, 1264, 1272, 1282, 1305, 1310, 1312, 1313, 1326, 1328, 1338, 1342, 1359, 1383, 1389, 1394, 1395, 1402, 1410, 1414, 1442, 1452, 1465, 1467, 1472, 1476, 1483, 1484, 1492, 1503, 1506, 1507, 1509, 1520, 1585, 1760, 3008, 3009, 3014, 3022, 3026, 3028, 3032, 3032, 3034, 3035, 3042, 3064, 3067, 3085, 3096, 3100, 3100, 3110, 3117, 3118, 3124, 3130, 3136, 3150, 3217, 3237, 3260, 3815
Zero-point energy: 1131.1 kJ/mol
Entropy at 298.15 K (vibrations below 60 cm^-1 counted as 60): 760.3 J/(mol K)
Rotational constants (GHz): 0.219, 0.120, 0.091

**C[C@@H]1C[C@@H](COc2cccs2)[C@@H](C(=O)OP(C)C)[C@H]([P@](C)CO)C1, C17H28O4P2S**

Harmonic vibrations (cm^-1): 16, 30, 33, 37, 55, 58, 71, 79, 95, 103, 115, 130, 140, 144, 170, 181, 188, 205, 218, 218, 232, 236, 243, 250, 255, 270, 283, 289, 294, 318, 336, 350, 357, 399, 439, 446, 462, 488, 507, 519, 554, 569, 638, 679, 682, 691, 696, 715, 724, 735, 742, 758, 775, 786, 790, 832, 833, 842, 858, 870, 877, 890, 899, 900, 910, 931, 942, 947, 971, 996, 1007, 1026, 1035, 1039, 1067, 1075, 1083, 1103, 1116, 1124, 1131, 1180, 1191, 1208, 1220, 1231, 1240, 1259, 1261, 1278, 1290, 1299, 1310, 1314, 1321, 1326, 1334, 1341, 1350, 1369, 1384, 1386, 1394, 1399, 1409, 1413, 1429, 1454, 1465, 1467, 1467, 1482, 1484, 1485, 1492, 1497, 1501, 1504, 1506, 1518, 1581, 1764, 2992, 3003, 3010, 3011, 3026, 3028, 3030, 3030, 3034, 3040, 3053, 3064, 3064, 3090, 3099, 3100, 3109, 3118, 3121, 3121, 3122, 3131, 3140, 3144, 3215, 3232, 3258, 3840
Zero-point energy: 1131.2 kJ/mol
Entropy at 298.15 K (vibrations below 60 cm^-1 counted as 60): 751.2 J/(mol K)
Rotational constants (GHz): 0.271, 0.139, 0.105

**C[C@@H]1C[C@H](C[N+](=O)[O-])CO1, C6H11NO3**

Harmonic vibrations (cm^-1): 23, 33, 83, 143, 210, 242, 311, 349, 382, 470, 480, 606, 647, 697, 780, 842, 874, 898, 923, 939, 959, 1012, 1020, 1076, 1119, 1144, 1170, 1184, 1211, 1260, 1265, 1286, 1322, 1345, 1357, 1391, 1393, 1401, 1418, 1430, 1485, 1493, 1503, 1508, 1520, 1610, 2986, 3005, 3046, 3060, 3093, 3103, 3108, 3122, 3126, 3135, 3170
Zero-point energy: 465.1 kJ/mol
Entropy at 298.15 K (vibrations below 60 cm^-1 counted as 60): 409.7 J/(mol K)
Rotational constants (GHz): 2.484, 0.832, 0.723

**C[C@@H]1C[C@@H](C[Si](C)(C)C)S[C@@H](C(=O)c2ccccc2)C[C@@H]1C(N)=O, C19H29NO2SSi**

Harmonic vibrations (cm^-1): 23, 29, 34, 43, 49, 60, 80, 92, 108, 132, 143, 151, 155, 165, 169, 177, 178, 189, 198, 206, 217, 224, 237, 244, 250, 276, 324, 330, 361, 372, 383, 388, 409, 433, 440, 463, 501, 524, 597, 602, 616, 623, 640, 657, 659, 674, 677, 698, 699, 700, 716, 721, 731, 760, 761, 770, 810, 827, 846, 858, 862, 867, 880, 906, 925, 950, 963, 964, 985, 997, 1014, 1015, 1018, 1031, 1050, 1057, 1090, 1103, 1108, 1116, 1137, 1145, 1152, 1174, 1176, 1203, 1220, 1235, 1251, 1262, 1270, 1279, 1286, 1293, 1308, 1316, 1325, 1332, 1349, 1354, 1363, 1380, 1388, 1404, 1410, 1418, 1449, 1457, 1460, 1462, 1468, 1472, 1478, 1479, 1483, 1493, 1507, 1519, 1529, 1628, 1634, 1647, 1724, 1751, 3002, 3012, 3021, 3024, 3025, 3028, 3033, 3034, 3045, 3053, 3062, 3068, 3069, 3098, 3101, 3103, 3106, 3106, 3109, 3115, 3122, 3135, 3185, 3195, 3203, 3211, 3214, 3552, 3714
Zero-point energy: 1173.0 kJ/mol
Entropy at 298.15 K (vibrations below 60 cm^-1 counted as 60): 735.4 J/(mol K)
Rotational constants (GHz): 0.206, 0.187, 0.105

**C[C@@H]1C[C@@H](C[Si](C)(C)C)S[C@H](C(=O)c2ccccc2)C[C@@H]1C(N)=O, C19H29NO2SSi**

Harmonic vibrations (cm^-1): 22, 26, 38, 44, 51, 53, 64, 87, 94, 136, 142, 147, 153, 156, 162, 169, 181, 183, 189, 201, 205, 217, 223, 243, 252, 264, 279, 297, 325, 340, 351, 410, 414, 435, 446, 466, 476, 511, 550, 598, 606, 623, 624, 661, 672, 677, 680, 695, 700, 702, 705, 718, 724, 754, 777, 785, 811, 820, 839, 863, 866, 868, 881, 911, 918, 950, 957, 982, 996, 998, 1012, 1014, 1019, 1050, 1055, 1081, 1092, 1102, 1108, 1120, 1126, 1156, 1175, 1187, 1194, 1200, 1206, 1219, 1245, 1279, 1287, 1289, 1292, 1301, 1308, 1323, 1327, 1334, 1344, 1355, 1356, 1374, 1394, 1404, 1417, 1446, 1454, 1457, 1460, 1464, 1469, 1472, 1476, 1481, 1483, 1503, 1509, 1510, 1530, 1626, 1630, 1648, 1736, 1750, 3008, 3008, 3017, 3021, 3024, 3026, 3027, 3032, 3039, 3056, 3061, 3076, 3100, 3102, 3102, 3104, 3106, 3109, 3110, 3110, 3121, 3136, 3182, 3189, 3197, 3206, 3212, 3605, 3751
Zero-point energy: 1172.6 kJ/mol
Entropy at 298.15 K (vibrations below 60 cm^-1 counted as 60): 746.6 J/(mol K)
Rotational constants (GHz): 0.279, 0.122, 0.100